Vibrations (computed, isolated molecules, harmonic)

**O[C@H](/C=C\Oc1ccccc1)OC(F)(F)F, C10H9F3O3**

Vibrational wavenumbers, cm⁻¹: 12, 28, 32, 52, 86, 114, 148, 187, 244, 301, 356, 380, 412, 420, 423, 464, 500, 518, 542, 555, 622, 631, 661, 688, 704, 719, 769, 776, 841, 856, 882, 915, 958, 983, 1002, 1006, 1015, 1028, 1046, 1099, 1127, 1138, 1172, 1176, 1188, 1238, 1258, 1280, 1297, 1324, 1334, 1354, 1395, 1414, 1492, 1498, 1530, 1642, 1648, 1734, 3092, 3181, 3188, 3195, 3204, 3210, 3216, 3228, 3833
Zero-point energy: 476 kJ/mol
Entropy at 298.15 K (vibrations below 60 cm^-1 counted as 60): 504.8 J/(mol K)
Rotational constants (GHz): 1.163, 0.227, 0.204

**O[C@H](/C=C/Oc1ccccc1)c1ccc(Cl)cc1, C15H13ClO2**

Vibrational wavenumbers, cm⁻¹: 15, 17, 33, 47, 71, 96, 183, 193, 209, 252, 274, 292, 314, 324, 345, 412, 420, 428, 458, 498, 523, 537, 552, 621, 626, 640, 696, 704, 734, 769, 819, 832, 838, 841, 853, 880, 911, 964, 967, 982, 988, 1001, 1018, 1035, 1044, 1064, 1099, 1118, 1124, 1130, 1157, 1173, 1189, 1192, 1206, 1236, 1260, 1277, 1313, 1323, 1329, 1340, 1354, 1380, 1417, 1432, 1492, 1530, 1531, 1623, 1640, 1648, 1648, 1720, 2992, 3155, 3174, 3184, 3187, 3194, 3204, 3206, 3210, 3212, 3216, 3225, 3842
Zero-point energy: 635 kJ/mol
Entropy at 298.15 K (vibrations below 60 cm^-1 counted as 60): 538.0 J/(mol K)
Rotational constants (GHz): 1.057, 0.117, 0.108

**O[C@H](/C=C\S)C(F)F, C4H6F2OS**

Vibrational wavenumbers, cm⁻¹: 49, 92, 146, 188, 229, 269, 352, 384, 437, 476, 577, 604, 697, 723, 770, 894, 956, 997, 1034, 1123, 1135, 1184, 1237, 1256, 1335, 1385, 1400, 1419, 1437, 1651, 2700, 3054, 3121, 3182, 3200, 3812
Zero-point energy: 260 kJ/mol
Entropy at 298.15 K (vibrations below 60 cm^-1 counted as 60): 388.3 J/(mol K)
Rotational constants (GHz): 3.625, 0.849, 0.785

**O[C@H](/C=C\S)c1ccc(Cl)cc1, C9H9ClOS**

Vibrational wavenumbers, cm⁻¹: 22, 32, 76, 136, 150, 178, 199, 273, 306, 308, 351, 394, 414, 478, 494, 533, 567, 640, 693, 716, 744, 752, 829, 845, 866, 954, 968, 977, 988, 1035, 1060, 1095, 1118, 1128, 1195, 1205, 1209, 1242, 1314, 1330, 1337, 1387, 1411, 1433, 1532, 1623, 1648, 1660, 2723, 3000, 3168, 3169, 3202, 3206, 3212, 3224, 3841
Zero-point energy: 410 kJ/mol
Entropy at 298.15 K (vibrations below 60 cm^-1 counted as 60): 459.6 J/(mol K)
Rotational constants (GHz): 1.511, 0.318, 0.274

**O[C@H](/C=C/[SiH3])CCl, C4H9ClOSi**

Vibrational wavenumbers, cm⁻¹: 60, 94, 107, 151, 185, 227, 271, 347, 374, 471, 599, 639, 648, 760, 823, 837, 874, 949, 956, 974, 977, 1024, 1056, 1150, 1192, 1230, 1268, 1289, 1337, 1378, 1426, 1475, 1669, 2248, 2249, 2253, 2995, 3093, 3134, 3156, 3164, 3811
Zero-point energy: 317 kJ/mol
Entropy at 298.15 K (vibrations below 60 cm^-1 counted as 60): 400.6 J/(mol K)
Rotational constants (GHz): 6.302, 0.578, 0.547